# Calculated acidities of O=C(NCCO)NCCc1ccccc1 (gas phase, 298.15 K, from a machine-learned potential, ±0.6 kcal/mol)

{"ion_formed": "O=C([N-]CCO)NCCc1ccccc1", "atom": "N", "deprotonation_enthalpy_kcal_per_mol": 348.9}
{"ion_formed": "O=C([N-]CCc1ccccc1)NCCO", "atom": "N", "deprotonation_enthalpy_kcal_per_mol": 349.9}
{"ion_formed": "O=C(NCC[O-])NCCc1ccccc1", "atom": "O", "deprotonation_enthalpy_kcal_per_mol": 350.5}